Computed tautomeric equilibria (isolated molecules, 298.15 K, ±0.4 kcal/mol):

| tautomer A | tautomer B | ΔH (A to B) (kcal/mol) | ΔG (A to B) (kcal/mol) |
| --- | --- | --- | --- |
| NC1CC(Cl)CCC1=O | NC1CC(Cl)CC=C1O | 8.3 | 8.8 |
| NC1CC(Cl)CCC1=O | NC1=C(O)CCC(Cl)C1 | 5.3 | 5.6 |
| NC1CC(Cl)CCC1=O | N=C1CC(Cl)CCC1O | 4.2 | 4.8 |
| NC1CC(Cl)CCC1=O | NC1=CC(Cl)CCC1O | 8.5 | 8.7 |